**Conformers of O=C(CCSc1nnco1)[C@H]1CCCC[C@H]2CSC[C@@H]21, calculated (isolated molecules, atoms numbered as in the SMILES, hydrogens last, ±0.004 eV)**

{"conformer": "1", "shape": "O1-C2-C3-C4 20°; C2-C3-C4-S5 67°; C3-C4-S5-C6 76°; C4-S5-C6-N7 -1°; O1-C2-C11-C12 -91°", "relative_energy_ev": 0.000}
{"conformer": "2", "shape": "O1-C2-C3-C4 -5°; C2-C3-C4-S5 -179°; C3-C4-S5-C6 73°; C4-S5-C6-N7 -1°; O1-C2-C11-C12 -60°", "relative_energy_ev": 0.044}
{"conformer": "3", "shape": "O1-C2-C3-C4 -24°; C2-C3-C4-S5 -85°; C3-C4-S5-C6 59°; C4-S5-C6-N7 -95°; O1-C2-C11-C12 -119°", "relative_energy_ev": 0.048}
{"conformer": "4", "shape": "O1-C2-C3-C4 -12°; C2-C3-C4-S5 176°; C3-C4-S5-C6 73°; C4-S5-C6-N7 0°; O1-C2-C11-C12 -117°", "relative_energy_ev": 0.073}
{"conformer": "5", "shape": "O1-C2-C3-C4 -91°; C2-C3-C4-S5 -168°; C3-C4-S5-C6 76°; C4-S5-C6-N7 2°; O1-C2-C11-C12 -95°", "relative_energy_ev": 0.094}